Calculated forces (±0.009 eV/Å), one bond to hydrogen stretched or pressed. Atoms in the order of the SMILES, hydrogens last

| molecule | bond | relaxed length (Å) | length (Å) | force on H, away from its neighbour (eV/Å) | energy above the relaxed shape (eV) |
| --- | --- | --- | --- | --- | --- |
| Cc1ccc(-c2ccnc(O)c2)cc1 | C7–H20 | 1.080 | 0.951 | 6.660 | 0.377 |
| CC(=O)O[C@@H]1CC[C@@H](C(=O)O)C1 | C8–H21 | 1.087 | 0.957 | 6.389 | 0.364 |
| O=C(/C=C(/O)S)CO | C7–H13 | 1.094 | 1.313 | -3.736 | 0.504 |
| OCC/C=C/C=C\C=C/[SiH3] | Si10–H23 | 1.475 | 1.299 | 4.901 | 0.379 |
| C[C@@](O)(C#N)c1ccc([N+](=O)[O-])cc1 | C1–H17 | 1.088 | 1.414 | -4.616 | 1.017 |
| O=C[C@@H]1CCC=C1C1CC1 | C8–H18 | 1.084 | 0.996 | 3.800 | 0.151 |
| CO[C@@H]1NC(=O)[C@@H]1NC(C)=O | C3–H15 | 1.094 | 0.962 | 6.200 | 0.354 |